Computed conformers (gas phase, atoms numbered as in the SMILES, hydrogens last, ±0.1 kcal/mol)

CSCN(C=O)C[N+](=O)[O-]:

conformer	shape	relative energy (kcal/mol)
1	C1-S2-C3-N4 -65°; S2-C3-N4-C5 117°; C3-N4-C5-O6 177°; C3-N4-C7-N8 -81°; N4-C7-N8-O9 -178°	0.00
2	C1-S2-C3-N4 69°; S2-C3-N4-C5 -114°; C3-N4-C5-O6 -179°; C3-N4-C7-N8 -94°; N4-C7-N8-O9 166°	0.56
3	C1-S2-C3-N4 68°; S2-C3-N4-C5 -110°; C3-N4-C5-O6 1°; C3-N4-C7-N8 81°; N4-C7-N8-O9 -88°	1.76
4	C1-S2-C3-N4 163°; S2-C3-N4-C5 113°; C3-N4-C5-O6 174°; C3-N4-C7-N8 -79°; N4-C7-N8-O9 0°	2.21
5	C1-S2-C3-N4 62°; S2-C3-N4-C5 73°; C3-N4-C5-O6 173°; C3-N4-C7-N8 -77°; N4-C7-N8-O9 3°	2.36

CSCN(C=O)Cc1ccc(C)cc1:

conformer	shape	relative energy (kcal/mol)
1	C1-S2-C3-N4 -64°; S2-C3-N4-C5 112°; C3-N4-C5-O6 177°; C3-N4-C7-C8 -72°; N4-C7-C8-C9 -71°	0.00
2	C1-S2-C3-N4 -63°; S2-C3-N4-C5 111°; C3-N4-C5-O6 -178°; C3-N4-C7-C8 -61°; N4-C7-C8-C9 -64°	0.07
3	C1-S2-C3-N4 57°; S2-C3-N4-C5 -119°; C3-N4-C5-O6 -178°; C3-N4-C7-C8 -94°; N4-C7-C8-C9 -70°	1.02
4	C1-S2-C3-N4 65°; S2-C3-N4-C5 -107°; C3-N4-C5-O6 1°; C3-N4-C7-C8 -132°; N4-C7-C8-C9 -112°	1.79
5	C1-S2-C3-N4 63°; S2-C3-N4-C5 -104°; C3-N4-C5-O6 2°; C3-N4-C7-C8 -77°; N4-C7-C8-C9 -58°	1.99

CSCN(C=O)Cc1ccc(N)cc1:

conformer	shape	relative energy (kcal/mol)
1	C1-S2-C3-N4 -63°; S2-C3-N4-C5 112°; C3-N4-C5-O6 178°; C3-N4-C7-C8 -73°; N4-C7-C8-C9 -72°	0.00
2	C1-S2-C3-N4 -64°; S2-C3-N4-C5 113°; C3-N4-C5-O6 177°; C3-N4-C7-C8 -71°; N4-C7-C8-C9 109°	0.06
3	C1-S2-C3-N4 55°; S2-C3-N4-C5 -119°; C3-N4-C5-O6 -178°; C3-N4-C7-C8 -95°; N4-C7-C8-C9 -72°	0.89
4	C1-S2-C3-N4 66°; S2-C3-N4-C5 -107°; C3-N4-C5-O6 1°; C3-N4-C7-C8 -134°; N4-C7-C8-C9 66°	1.75
5	C1-S2-C3-N4 57°; S2-C3-N4-C5 -109°; C3-N4-C5-O6 3°; C3-N4-C7-C8 -87°; N4-C7-C8-C9 -68°	2.20